**Calculated interaction energies (gas phase, molecules kept rigid in the shapes that they have in contact, zero with the same shapes far apart, ±0.1 kcal/mol)**

C/N=N/CCO and F, O···H:

| distance (Å) | energy (kcal/mol) |
| --- | --- |
| 1.24 | -1.3 |
| 1.44 | -10.2 |
| 1.64 | -12.0 |
| 1.84 | -11.1 |
| 2.04 | -9.4 |
| 2.34 | -6.9 |
| 2.64 | -4.9 |
| 3.14 | -2.8 |
| 3.64 | -1.7 |
| 4.64 | -0.7 |
| 5.64 | -0.4 |
| 7.64 | -0.1 |

C1C[C@@H]2C[C@@H]2C1 and C=O, C···C:

| distance (Å) | energy (kcal/mol) |
| --- | --- |
| 3.07 | -1.1 |
| 3.27 | -2.4 |
| 3.47 | -2.7 |
| 3.67 | -2.5 |
| 3.87 | -2.2 |
| 4.17 | -1.7 |
| 4.47 | -1.2 |
| 4.97 | -0.7 |
| 5.47 | -0.4 |
| 6.47 | -0.2 |
| 7.47 | -0.1 |
| 9.47 | 0.0 |

S and C1=CCC=C1, S···C:

| distance (Å) | energy (kcal/mol) |
| --- | --- |
| 3.24 | -1.6 |
| 3.44 | -3.0 |
| 3.64 | -3.3 |
| 3.84 | -3.1 |
| 4.04 | -2.7 |
| 4.34 | -2.1 |
| 4.64 | -1.5 |
| 5.14 | -0.9 |
| 5.64 | -0.5 |
| 6.64 | -0.2 |
| 7.64 | -0.1 |
| 9.64 | 0.0 |

N#C/C=N/CO and c1ccncc1, H···N:

| distance (Å) | energy (kcal/mol) |
| --- | --- |
| 1.45 | -4.9 |
| 1.65 | -10.6 |
| 1.85 | -11.9 |
| 2.05 | -11.2 |
| 2.25 | -9.9 |
| 2.55 | -7.7 |
| 2.85 | -5.8 |
| 3.35 | -3.7 |
| 3.85 | -2.5 |
| 4.85 | -1.2 |
| 5.85 | -0.7 |
| 7.85 | -0.3 |

BrCCC1CC1 and C1CCOC1, Br···C:

| distance (Å) | energy (kcal/mol) |
| --- | --- |
| 3.65 | -2.9 |
| 3.85 | -4.6 |
| 4.05 | -5.0 |
| 4.25 | -4.8 |
| 4.45 | -4.3 |
| 4.75 | -3.5 |
| 5.05 | -2.7 |
| 5.55 | -1.8 |
| 6.05 | -1.2 |
| 7.05 | -0.6 |
| 8.05 | -0.3 |
| 10.05 | -0.1 |

C#C[C@@H]1CS1 and CF, S···C:

| distance (Å) | energy (kcal/mol) |
| --- | --- |
| 3.40 | -1.4 |
| 3.60 | -3.2 |
| 3.80 | -3.6 |
| 4.00 | -3.4 |
| 4.20 | -3.0 |
| 4.50 | -2.3 |
| 4.80 | -1.7 |
| 5.30 | -1.1 |
| 5.80 | -0.7 |
| 6.80 | -0.3 |
| 7.80 | -0.2 |
| 9.80 | -0.1 |